Isomers (calculated, isolated molecules, 298.15 K)

**C4H6FNO2 (±0.008 eV)**

isomer	enthalpy above the lowest of these (eV)
CC(=O)O[N@@]1C[C@H]1F	0.088
CC(=O)O[N@@]1C[C@@H]1F	0.000

**C10H18N4O3 (±0.012 eV)**

isomer	enthalpy above the lowest of these (eV)
O=CN1CCC[C@@H]2N[C@@H](CO)NC[C@]21/C=N/O	0.195
O=CN1CCC[C@@H]2N[C@@H](CO)NC[C@]21/C=N\O	0.059
O=CN1CCC[C@@H]2N[C@H](CO)NC[C@@]21/C=N/O	0.037
O=CN1CCC[C@@H]2N[C@@H](CO)NC[C@@]21/C=N/O	0.000

**C7H9BrO2 (±0.009 eV)**

isomer	enthalpy above the lowest of these (eV)
O=C[C@@H]1CCC(=O)[C@H](Br)C1	0.029
O=C[C@@H]1CCC(=O)[C@@H](Br)C1	0.000

**C7H9FO2 (±0.009 eV)**

isomer	enthalpy above the lowest of these (eV)
C=CC[C@@H]1C(=O)OC[C@H]1F	0.019
C=CC[C@@H]1C(=O)OC[C@@H]1F	0.000

**C9H18NP (±0.009 eV)**

isomer	enthalpy above the lowest of these (eV)
CP(C)[C@@H]1NC[C@H]2CCC[C@@H]21	0.459
CP(C)[C@@H]1NC[C@@H]2CCC[C@H]21	0.446
CP(C)[C@@H]1NC[C@@H]2CCC[C@@H]21	0.041
CP(C)[C@@H]1NC[C@H]2CCC[C@H]21	0.000

**C8H17N3O (±0.02 eV)**

isomer	enthalpy above the lowest of these (eV)
CC(=O)NCN(C)/C=C/N(C)C	1.493
CN(C)CNC(=O)NCC1CC1	1.249
CC(=O)NN1CCC(CN)CC1	1.114
CN(C)[C@@H]1CCC[C@H](C(N)=O)N1	0.378
CC(=O)NC1CCN(CN)CC1	0.285
CC(=O)N[C@@H]1CCC[C@H](CN)N1	0.000

**C12H10F3N3 (±0.03 eV)**

isomer	enthalpy above the lowest of these (eV)
CN(c1ccc(F)cc1)c1nccc(C(F)F)n1	0.712
N#CC[C@@](N)(C#N)Cc1ccc(C(F)(F)F)cc1	0.473
NCc1nccc(-c2ccc(C(F)(F)F)cc2)n1	0.000

**C11H19N5 (±0.03 eV)**

isomer	enthalpy above the lowest of these (eV)
C1CC[C@@H]2CCC[C@]2(Nc2nn[nH]n2)CC1	0.554
c1ncn(CC[C@@]23CCN[C@@H]2CCCN3)n1	0.000